Isomers (calculated, isolated molecules, 298.15 K)

C9H19BN2O2 (±3 kJ/mol):

isomer	enthalpy above the lowest of these (kJ/mol)
C=C(NN)[C@H]1C[C@@H]1C(C)(C)CB(O)O	166
OB(O)[C@H]1CCCCC[C@H]2NCN[C@H]21	0

C16H14N4O4 (±4 kJ/mol):

isomer	enthalpy above the lowest of these (kJ/mol)
COc1cc2nnoc2cc1C#Cc1nnc(CO)cc1CCO	70
O=C(Cc1nonc1NO)c1cccc(COc2ccccc2)n1	0

C10H10N2O2 (±3 kJ/mol):

isomer	enthalpy above the lowest of these (kJ/mol)
N/C=C/C=C/c1ccc([N+](=O)[O-])cc1	433
NC(=O)C(=C=O)Cc1ccc(N)cc1	117
N#Cc1ccc([C@H](CN)C(=O)O)cc1	78
CCc1ccc2nc(C(=O)O)[nH]c2c1	0

C3H4N2O3S (±1.7 kJ/mol):

isomer	enthalpy above the lowest of these (kJ/mol)
CS(=O)(=O)c1cnon1	215
CS(=O)(=O)c1ncon1	116
NS(=O)(=O)c1ccno1	110
NS(=O)(=O)c1ccon1	103
NS(=O)(=O)c1cnoc1	99
OCSc1nc(O)no1	43
NS(=O)(=O)c1cocn1	0